**Electron affinities of radicals, computed (isolated molecules, 298.15 K, from a machine-learned potential, ±2 kJ/mol)**

| radical | anion | electron affinity (kJ/mol) |
| --- | --- | --- |
| CS(=O)(=O)[CH]c1ccccc1 | CS(=O)(=O)[CH-]c1ccccc1 | 222 |
| O=C[C](Br)C=Cc1cccs1 | O=C[C-](Br)C=Cc1cccs1 | 223 |
| [O]C(C=CC=O)c1cccs1 | O=CC=CC([O-])c1cccs1 | 286 |